## Calculated bond strengths of C#CCNC(=O)c1cccc(C2CC2)c1 (isolated molecules, 298.15 K, from a machine-learned potential, ±0.6 kcal/mol)

bond: radicals formed | bond dissociation enthalpy (kcal/mol)
- C-C: [C]#C + [CH2]NC(=O)c1cccc(C2CC2)c1 | 115.9
- C-N: C#C[CH2] + [NH]C(=O)c1cccc(C2CC2)c1 | 81.3
- C-N: C#CC[NH] + O=[C]c1cccc(C2CC2)c1 | 96.3
- C-C: C#CCN[C]=O + [c]1cccc(C2CC2)c1 | 101.9
- C-C: C#CCNC(=O)c1c[c]ccc1 + [CH]1CC1 | 113.3
- C-H: [C]#CCNC(=O)c1cccc(C2CC2)c1 + hydrogen atom, [H] | 133.6
- C-H: C#C[CH]NC(=O)c1cccc(C2CC2)c1 + hydrogen atom, [H] | 82.1
- N-H: C#CC[N]C(=O)c1cccc(C2CC2)c1 + hydrogen atom, [H] | 107.0
- C-H: C#CCNC(=O)c1[c]ccc(C2CC2)c1 + hydrogen atom, [H] | 111.4
- C-H: C#CCNC(=O)c1c[c]cc(C2CC2)c1 + hydrogen atom, [H] | 112.8
- C-H: C#CCNC(=O)c1cc[c]c(C2CC2)c1 + hydrogen atom, [H] | 112.5
- C-H: C#CCNC(=O)c1cccc([C]2CC2)c1 + hydrogen atom, [H] | 98.1
- C-H: C#CCNC(=O)c1cccc(C2[CH]C2)c1 + hydrogen atom, [H] | 108.3
- C-H: C#CCNC(=O)c1[c]c(C2CC2)ccc1 + hydrogen atom, [H] | 111.1